**Interaction energies (computed, isolated molecules, molecules kept rigid in the shapes that they have in contact, zero with the same shapes far apart, ±0.4 kJ/mol)**

C=CC[SiH2]CC and c1ccccc1 (benzene), Si···C

| distance (Å) | interaction energy (kJ/mol) |
| --- | --- |
| 4.16 | -8 |
| 4.36 | -15 |
| 4.56 | -16 |
| 4.76 | -15 |
| 4.96 | -13 |
| 5.26 | -10 |
| 5.56 | -8 |
| 6.06 | -5 |
| 6.56 | -3 |
| 7.56 | -1 |
| 8.56 | -1 |
| 10.56 | 0 |

OCC1CC1 and CNC (dimethylamine), O···H

| distance (Å) | interaction energy (kJ/mol) |
| --- | --- |
| 1.76 | -4 |
| 1.96 | -14 |
| 2.16 | -16 |
| 2.36 | -15 |
| 2.56 | -13 |
| 2.86 | -10 |
| 3.16 | -7 |
| 3.66 | -4 |
| 4.16 | -2 |
| 5.16 | -1 |
| 6.16 | -1 |
| 8.16 | 0 |

O=S(=O)(O)C[SiH3] and C#N (hydrogen cyanide), H···N

| distance (Å) | interaction energy (kJ/mol) |
| --- | --- |
| 1.45 | -11 |
| 1.65 | -32 |
| 1.85 | -36 |
| 2.05 | -34 |
| 2.25 | -29 |
| 2.55 | -22 |
| 2.85 | -17 |
| 3.35 | -11 |
| 3.85 | -7 |
| 4.85 | -3 |
| 5.85 | -2 |
| 7.85 | -1 |

C=CC=N and CC(N)=O (acetamide), N···H

| distance (Å) | interaction energy (kJ/mol) |
| --- | --- |
| 1.67 | -17 |
| 1.87 | -30 |
| 2.07 | -33 |
| 2.27 | -31 |
| 2.47 | -28 |
| 2.77 | -22 |
| 3.07 | -17 |
| 3.57 | -11 |
| 4.07 | -7 |
| 5.07 | -4 |
| 6.07 | -2 |
| 8.07 | -1 |